# Electron affinities of radicals, calculated (gas phase, 298.15 K, from a machine-learned potential, ±0.5 kcal/mol)

radical: anion, electron affinity (kcal/mol)
- CC(C)c1ccc(C([O])=O)nc1: CC(C)c1ccc(C(=O)[O-])nc1, 80.6